Distorted molecules, calculated positions (Å) and forces (kJ/mol/Å, ±0.9). Atoms in the order of the SMILES, hydrogens last

CC(C)N[C@H](C(=O)O)P(C)C

Energy above the relaxed shape: 484.5 kJ/mol

| atom | x (Å) | y (Å) | z (Å) | Fx (kJ/mol/Å) | Fy (kJ/mol/Å) | Fz (kJ/mol/Å) |
| --- | --- | --- | --- | --- | --- | --- |
| C1 | -0.269 | 2.501 | 2.080 | -329.8 | 863.0 | -195.7 |
| C2 | -0.950 | 1.523 | 1.309 | 305.6 | -299.8 | -207.4 |
| C3 | -1.608 | 0.580 | 2.199 | 146.1 | -330.1 | -172.8 |
| N4 | 0.259 | 0.834 | 0.479 | -108.7 | -10.8 | 34.6 |
| C5 | -0.156 | -0.302 | -0.504 | -356.6 | 238.1 | 265.3 |
| C6 | -0.059 | -1.612 | 0.188 | -440.0 | -370.5 | -243.5 |
| O7 | -0.751 | -2.626 | -0.144 | 210.8 | 302.3 | 26.4 |
| O8 | 0.681 | -1.670 | 1.209 | 116.4 | -278.1 | 173.9 |
| P9 | 0.775 | 0.000 | -1.894 | 338.1 | -260.5 | -416.2 |
| C10 | -0.056 | -1.193 | -3.187 | 99.7 | -220.4 | 762.0 |
| C11 | 2.248 | -1.313 | -1.520 | -187.9 | 742.6 | 574.3 |
| H12 | 0.528 | 2.205 | 2.620 | 193.9 | -112.8 | 227.5 |
| H13 | 0.165 | 3.396 | 1.366 | -71.9 | -207.1 | 136.4 |
| H14 | -1.191 | 3.247 | 2.618 | 282.1 | -230.8 | -68.6 |
| H15 | -1.586 | 1.786 | 0.530 | -129.8 | 132.3 | -95.3 |
| H16 | -2.392 | 1.008 | 2.648 | -277.1 | 155.1 | 178.8 |
| H17 | -0.952 | 0.124 | 2.898 | 70.1 | 5.8 | 90.3 |
| H18 | -1.967 | -0.279 | 1.645 | -43.3 | -16.8 | -25.9 |
| H19 | 0.777 | 1.625 | -0.002 | -102.6 | -138.5 | 42.2 |
| H20 | -1.261 | -0.165 | -0.874 | 159.4 | -26.1 | 88.9 |
| H21 | 0.878 | -0.808 | 1.451 | 111.5 | 314.0 | 75.2 |
| H22 | -0.926 | -0.823 | -3.436 | -441.3 | 186.7 | -126.4 |
| H23 | -0.260 | -2.209 | -2.579 | 37.8 | 209.8 | -130.8 |
| H24 | 0.464 | -1.413 | -3.983 | 308.7 | -78.6 | -386.4 |
| H25 | 1.945 | -2.232 | -1.339 | -153.7 | -398.5 | 124.7 |
| H26 | 2.865 | -0.725 | -0.625 | -153.1 | -197.5 | -183.6 |
| H27 | 2.835 | -1.259 | -2.263 | 415.8 | 27.2 | -548.1 |

CC(C)(C)/C=C(\CCO)C1CC1

Energy above the relaxed shape: 181.7 kJ/mol

| atom | x (Å) | y (Å) | z (Å) | Fx (kJ/mol/Å) | Fy (kJ/mol/Å) | Fz (kJ/mol/Å) |
| --- | --- | --- | --- | --- | --- | --- |
| C1 | 0.748 | -2.303 | 0.561 | -371.5 | 242.4 | 722.8 |
| C2 | -0.123 | -1.708 | -0.413 | -15.8 | 5.9 | -270.3 |
| C3 | -1.558 | -2.248 | -0.392 | 19.1 | -12.7 | 26.0 |
| C4 | 0.590 | -2.282 | -1.644 | -45.0 | 21.3 | -144.8 |
| C5 | -0.200 | -0.210 | -0.615 | 15.9 | -2.2 | 15.9 |
| C6 | 0.160 | 0.863 | 0.108 | 2.3 | -0.2 | 7.2 |
| C7 | 0.702 | 0.884 | 1.515 | 4.0 | 1.4 | -2.3 |
| C8 | -0.413 | 1.160 | 2.523 | -2.3 | -6.7 | -1.3 |
| O9 | -1.424 | 0.167 | 2.486 | -1.3 | 6.4 | -2.4 |
| C10 | -0.040 | 2.235 | -0.451 | -2.7 | 1.6 | -2.5 |
| C11 | 1.146 | 2.972 | -1.016 | 2.3 | -2.3 | -1.3 |
| C12 | 0.026 | 2.526 | -1.919 | 2.0 | 0.0 | 0.1 |
| H13 | 0.111 | -1.869 | 1.748 | 155.0 | -110.0 | -248.3 |
| H14 | 1.642 | -1.878 | 0.849 | 216.0 | 56.1 | -39.9 |
| H15 | 0.597 | -3.294 | 0.831 | 19.7 | -194.3 | -46.7 |
| H16 | -2.114 | -1.921 | -1.271 | 7.3 | 2.3 | 0.1 |
| H17 | -2.091 | -1.912 | 0.499 | 3.4 | -0.5 | 2.5 |
| H18 | -1.548 | -3.340 | -0.382 | -1.2 | 0.9 | -0.6 |
| H19 | 1.619 | -1.924 | -1.698 | -5.3 | 2.0 | 1.1 |
| H20 | 0.608 | -3.372 | -1.597 | -3.0 | 4.5 | -0.8 |
| H21 | 0.079 | -1.991 | -2.563 | 6.0 | -4.4 | -22.7 |
| H22 | -0.640 | 0.024 | -1.582 | -0.2 | -6.6 | 3.3 |
| H23 | 1.194 | -0.043 | 1.784 | -3.5 | -7.0 | 0.4 |
| H24 | 1.439 | 1.687 | 1.593 | -0.5 | 1.1 | -0.5 |
| H25 | -0.012 | 1.147 | 3.534 | 0.3 | 0.0 | 0.6 |
| H26 | -0.845 | 2.150 | 2.347 | 0.2 | 1.8 | -0.1 |
| H27 | -1.703 | 0.090 | 1.568 | 2.0 | -1.5 | 3.5 |
| H28 | -0.725 | 2.858 | 0.112 | 0.2 | -0.7 | 1.0 |
| H29 | 2.073 | 2.420 | -1.081 | -1.3 | 1.1 | -0.1 |
| H30 | 1.250 | 4.026 | -0.804 | -0.5 | -0.2 | 0.5 |
| H31 | -0.635 | 3.280 | -2.316 | -1.2 | 0.5 | 0.0 |
| H32 | 0.236 | 1.707 | -2.589 | -0.3 | -0.3 | -0.5 |

N=C(CC1CCC1)OCBr

Energy above the relaxed shape: 893.2 kJ/mol

| atom | x (Å) | y (Å) | z (Å) | Fx (kJ/mol/Å) | Fy (kJ/mol/Å) | Fz (kJ/mol/Å) |
| --- | --- | --- | --- | --- | --- | --- |
| N1 | 0.590 | 2.394 | -1.232 | -299.3 | -431.7 | 5.6 |
| C2 | 0.126 | 1.031 | -1.166 | 907.6 | 755.3 | 186.8 |
| C3 | 1.130 | -0.044 | -0.628 | -1038.5 | -363.1 | -555.6 |
| C4 | 0.163 | -0.817 | 0.299 | -61.7 | -9.0 | 173.9 |
| C5 | 0.091 | -0.121 | 1.786 | -1514.2 | -1773.1 | -489.6 |
| C6 | 0.308 | -1.681 | 2.240 | -414.2 | 460.6 | 758.9 |
| C7 | 0.839 | -1.920 | 1.005 | 182.7 | -638.4 | -363.3 |
| O8 | -0.922 | 0.684 | -1.634 | -593.1 | -143.5 | -323.8 |
| C9 | -1.983 | 1.938 | -2.269 | 1016.6 | 398.7 | 405.6 |
| Br10 | -3.310 | 1.183 | -2.788 | -756.8 | -421.3 | -317.0 |
| H11 | 1.356 | 2.406 | -0.596 | 100.3 | 8.2 | 23.4 |
| H12 | 1.063 | -0.768 | -1.602 | 112.6 | 144.8 | 185.3 |
| H13 | 2.033 | 0.164 | -0.341 | 457.3 | 146.2 | 180.7 |
| H14 | -0.955 | -1.256 | 0.049 | 281.7 | 178.5 | -30.1 |
| H15 | 0.721 | 0.362 | 1.857 | 1877.0 | 1385.1 | 260.0 |
| H16 | -0.765 | 0.327 | 1.884 | -457.3 | 225.7 | 116.5 |
| H17 | -0.702 | -2.086 | 2.544 | 83.5 | 12.2 | -104.7 |
| H18 | 0.733 | -1.539 | 3.259 | 97.6 | -116.5 | -87.9 |
| H19 | 1.888 | -1.886 | 0.999 | 158.1 | 63.5 | -11.0 |
| H20 | 0.695 | -3.060 | 0.738 | -0.8 | 187.5 | -38.1 |
| H21 | -1.282 | 2.511 | -2.960 | -100.9 | -97.4 | 77.4 |
| H22 | -1.981 | 2.425 | -1.288 | -38.4 | 27.6 | -53.4 |